Computed reaction energies (gas phase, 298.15 K, ±0.4 to 0.9 kcal/mol)

reaction	heat of reaction (kcal/mol)	Gibbs energy of reaction (kcal/mol)
OCCC1(O)CCO1 → C=CC1(O)CCO1 + water (O)	12.1	0.5
O=C(CS)NCC(F)(F)F + methane (C) → CCS + O=CNCC(F)(F)F	9.1	6.7
NCc1cc2ccc(Br)cc2o1 + nitric acid (O[N+](=O)[O-]) → NCc1cc2ccc(Br)c([N+](=O)[O-])c2o1 + water (O)	-20.5	-19.2
SCOCS + chlorine (ClCl) → SCOC(S)Cl + hydrogen chloride (Cl)	-27.6	-27.6
Cc1ccc(-c2cc(Cl)on2)cc1 + nitric acid (O[N+](=O)[O-]) → Cc1ccc(-c2cc(Cl)on2)cc1[N+](=O)[O-] + water (O)	-28.0	-25.7
SC=CCl + hydrogen bromide (Br) → SC(Br)CCl	-12.8	-2.3
CC(=O)Oc1ccc(N(C)C)[nH]1 + methane (C) → ethane (CC) + CN(C)c1ccc(OC=O)[nH]1	10.2	10.0
CC(=O)NN1CCC(CN)CC1=O + chlorine (ClCl) → CC(=O)NN1C(=O)CC(CN)CC1Cl + hydrogen chloride (Cl)	-31.0	-30.4